Vibrations, calculated (isolated molecules, harmonic):

**CP(C)c1ccc([Si](C)(C)C)cc1, C11H19PSi**

Harmonic vibrations (cm^-1): 16, 34, 53, 90, 111, 156, 162, 173, 177, 179, 186, 201, 202, 209, 230, 247, 291, 314, 337, 369, 396, 486, 511, 637, 642, 676, 689, 701, 702, 723, 730, 749, 769, 774, 817, 833, 863, 864, 869, 872, 891, 917, 967, 977, 995, 1038, 1103, 1126, 1152, 1215, 1281, 1288, 1288, 1295, 1315, 1326, 1336, 1405, 1457, 1459, 1461, 1465, 1468, 1470, 1471, 1477, 1478, 1479, 1524, 1578, 1632, 3026, 3026, 3028, 3028, 3030, 3107, 3109, 3111, 3112, 3114, 3114, 3115, 3115, 3129, 3130, 3146, 3163, 3171, 3180
Zero-point energy: 167.7 kcal/mol
Entropy at 298.15 K (vibrations below 60 cm^-1 counted as 60): 552.6 J/(mol K)
Rotational constants (GHz): 1.500, 0.259, 0.253

**FC(F)[C@@H](/C=C/[C@@H]1CCNC1)c1ncccn1, C12H15F2N3**

Harmonic vibrations (cm^-1): 16, 20, 35, 50, 63, 79, 93, 115, 191, 206, 242, 278, 290, 351, 402, 408, 424, 462, 513, 562, 584, 641, 642, 669, 692, 807, 817, 822, 836, 852, 886, 916, 950, 953, 998, 1005, 1009, 1012, 1020, 1031, 1074, 1080, 1094, 1099, 1110, 1120, 1130, 1143, 1156, 1195, 1205, 1230, 1239, 1264, 1287, 1294, 1307, 1309, 1324, 1333, 1342, 1349, 1368, 1392, 1403, 1430, 1463, 1468, 1475, 1499, 1499, 1518, 1614, 1623, 1722, 3029, 3045, 3051, 3063, 3100, 3103, 3115, 3122, 3124, 3125, 3146, 3178, 3181, 3222, 3502
Zero-point energy: 164.7 kcal/mol
Entropy at 298.15 K (vibrations below 60 cm^-1 counted as 60): 538.7 J/(mol K)
Rotational constants (GHz): 0.710, 0.230, 0.187

**FC(F)[C@@H](/C=C/[C@H]1CCNC1)c1ncccn1, C12H15F2N3**

Harmonic vibrations (cm^-1): 18, 34, 42, 51, 63, 79, 95, 118, 192, 212, 249, 282, 302, 351, 402, 412, 428, 462, 514, 563, 580, 599, 640, 659, 693, 800, 817, 823, 839, 884, 903, 917, 950, 995, 1004, 1005, 1009, 1012, 1017, 1049, 1077, 1095, 1101, 1104, 1119, 1130, 1142, 1144, 1158, 1197, 1206, 1216, 1236, 1251, 1267, 1293, 1308, 1309, 1319, 1325, 1333, 1347, 1386, 1394, 1408, 1429, 1440, 1463, 1474, 1500, 1513, 1531, 1614, 1623, 1723, 2945, 2964, 3066, 3070, 3096, 3099, 3103, 3120, 3122, 3126, 3148, 3178, 3182, 3222, 3538
Zero-point energy: 164.7 kcal/mol
Entropy at 298.15 K (vibrations below 60 cm^-1 counted as 60): 537.4 J/(mol K)
Rotational constants (GHz): 0.727, 0.228, 0.188